Computed conformers (isolated molecules, atoms numbered as in the SMILES, hydrogens last, from a machine-learned potential, ±0.1 kcal/mol):

O[C@H]([C@H]1CCN[C@@H]2[C@@H]1COC[C@H]2Cl)[C@@]12CCCC[C@H]1CC2:

conformer	shape	relative energy (kcal/mol)
1	H22-O1-C2-C3 74°; O1-C2-C3-C4 -58°; O1-C2-C14-C15 70°	0.00
2	H22-O1-C2-C3 -64°; O1-C2-C3-C4 59°; O1-C2-C14-C15 -146°	0.14
3	H22-O1-C2-C3 69°; O1-C2-C3-C4 -73°; O1-C2-C14-C15 180°	0.67
4	H22-O1-C2-C3 60°; O1-C2-C3-C4 -55°; O1-C2-C14-C15 -47°	1.56
5	H22-O1-C2-C3 64°; O1-C2-C3-C4 -76°; O1-C2-C14-C15 -177°	2.25

O[C@H]([C@H]1CCN[C@@H]2[C@@H]1COC[C@@H]2Cl)[C@@]12CCCC[C@H]1CC2:

conformer	shape	relative energy (kcal/mol)
1	H22-O1-C2-C3 65°; O1-C2-C3-C4 -76°; O1-C2-C14-C15 -179°; C2 on C3 equatorial; C12 on C7 equatorial; C9 on C8 equatorial; N6 on C7 equatorial; C3 on C8 equatorial; Cl13 on C12 axial; C2 on C14 axial; C21 on C14 equatorial; C20 on C19 equatorial	0.00
2	H22-O1-C2-C3 68°; O1-C2-C3-C4 -55°; O1-C2-C14-C15 -45°; C2 on C3 equatorial; C12 on C7 equatorial; C9 on C8 equatorial; N6 on C7 equatorial; C3 on C8 equatorial; Cl13 on C12 axial; C2 on C14 axial; C21 on C14 equatorial; C20 on C19 equatorial	6.62

O[C@H]([C@H]1CCNCS1)[C@]1(F)CS1:

conformer	shape	relative energy (kcal/mol)
1	H13-O1-C2-C3 172°; O1-C2-C3-C4 159°; O1-C2-C9-F10 -179°; C2 on C3 equatorial	0.00
2	H13-O1-C2-C3 160°; O1-C2-C3-C4 63°; O1-C2-C9-F10 -164°; C2 on C3 equatorial	0.60
3	H13-O1-C2-C3 44°; O1-C2-C3-C4 175°; O1-C2-C9-F10 65°; C2 on C3 equatorial	1.02
4	H13-O1-C2-C3 175°; O1-C2-C3-C4 41°; O1-C2-C9-F10 -61°; C2 on C3 equatorial	1.15
5	H13-O1-C2-C3 46°; O1-C2-C3-C4 -178°; O1-C2-C9-F10 68°; C2 on C3 axial	1.39

O[C@H]([C@@H]1CCNCS1)[C@@]1(F)CS1:

conformer	shape	relative energy (kcal/mol)
1	H13-O1-C2-C3 67°; O1-C2-C3-C4 86°; O1-C2-C9-F10 -176°; C2 on C3 axial	0.00
2	H13-O1-C2-C3 54°; O1-C2-C3-C4 64°; O1-C2-C9-F10 -175°	2.07
3	H13-O1-C2-C3 82°; O1-C2-C3-C4 -73°; O1-C2-C9-F10 -178°; C2 on C3 axial	3.14
4	H13-O1-C2-C3 -173°; O1-C2-C3-C4 -56°; O1-C2-C9-F10 62°; C2 on C3 axial	3.70
5	H13-O1-C2-C3 66°; O1-C2-C3-C4 63°; O1-C2-C9-F10 -176°	4.08

O[C@H]([C@H]1CCNN1)n1ncc(C(F)F)n1:

conformer	shape	relative energy (kcal/mol)
1	H16-O1-C2-C3 37°; O1-C2-C3-C4 -161°; O1-C2-N8-N9 -123°; C10-C11-C12-F13 -104°; hydrogen bond N6-H···N15 2.30 Å	0.00
2	H16-O1-C2-C3 177°; O1-C2-C3-C4 -53°; O1-C2-N8-N9 142°; C10-C11-C12-F13 -50°	3.45
3	H16-O1-C2-C3 -172°; O1-C2-C3-C4 -49°; O1-C2-N8-N9 -69°; C10-C11-C12-F13 49°	4.55
4	H16-O1-C2-C3 -171°; O1-C2-C3-C4 -49°; O1-C2-N8-N9 106°; C10-C11-C12-F13 46°	4.75
5	H16-O1-C2-C3 28°; O1-C2-C3-C4 -171°; O1-C2-N8-N9 -118°; C10-C11-C12-F13 26°; hydrogen bond N7-H···N15 2.22 Å	5.64

O[C@H]([C@@H]1CCNN1)n1ncc(C(F)F)n1:

conformer	shape	relative energy (kcal/mol)
1	H16-O1-C2-C3 22°; O1-C2-C3-C4 60°; O1-C2-N8-N9 64°; C10-C11-C12-F13 80°; hydrogen bond N7-H···N9 2.16 Å	0.00
2	H16-O1-C2-C3 23°; O1-C2-C3-C4 59°; O1-C2-N8-N9 -124°; C10-C11-C12-F13 -72°; hydrogen bond N7-H···N15 2.20 Å	0.22
3	H16-O1-C2-C3 34°; O1-C2-C3-C4 72°; O1-C2-N8-N9 -89°; C10-C11-C12-F13 -76°	0.37
4	H16-O1-C2-C3 74°; O1-C2-C3-C4 -70°; O1-C2-N8-N9 38°; C10-C11-C12-F13 47°	1.01
5	H16-O1-C2-C3 136°; O1-C2-C3-C4 -70°; O1-C2-N8-N9 -176°; C10-C11-C12-F13 58°; hydrogen bond O1-H···N15 2.06 Å; hydrogen bond N7-H···N9 2.25 Å	2.86